Calculated reaction enthalpies from bond strengths (isolated molecules, 298.15 K, bond dissociation enthalpies in kJ/mol, from a machine-learned potential, ±2 kJ/mol)

CC(C)(C)CC=NCCN + C → CC(C)(C)C + CC=NCCN
Broken: C-C in CC(C)(C)CC=NCCN 314.8, C-H in C 438.0
Formed: C-C in CC(C)(C)C 366.4, C-H in CC=NCCN 381.0
ΔH = 752.8 - 747.4 = 5.4 kJ/mol